## Conformers of C#Cn1c([Si@](CN)(CF)[C@H](C#N)B(O)O)nc(Cl)c1C(F)F, computed (isolated molecules, atoms numbered as in the SMILES, hydrogens last, ±0.1 kcal/mol)

conformer: shape | relative energy (kcal/mol)
- 1: N3-C4-Si5-C6 -176°; C4-Si5-C6-N7 56°; Si5-C6-N7-H26 -74°; C4-Si5-C8-F9 168°; C4-Si5-C10-C11 96°; hydrogen bond O15-H···N7 1.82 Å | 0.00
- 2: N3-C4-Si5-C6 -174°; C4-Si5-C6-N7 87°; Si5-C6-N7-H26 -59°; C4-Si5-C8-F9 179°; C4-Si5-C10-C11 -42°; hydrogen bond O15-H···N7 1.81 Å | 1.39
- 3: N3-C4-Si5-C6 65°; C4-Si5-C6-N7 60°; Si5-C6-N7-H26 79°; C4-Si5-C8-F9 -157°; C4-Si5-C10-C11 -133° | 6.51
- 4: N3-C4-Si5-C6 -61°; C4-Si5-C6-N7 -165°; Si5-C6-N7-H26 61°; C4-Si5-C8-F9 91°; C4-Si5-C10-C11 -179° | 7.99
- 5: N3-C4-Si5-C6 -34°; C4-Si5-C6-N7 -49°; Si5-C6-N7-H26 82°; C4-Si5-C8-F9 -162°; C4-Si5-C10-C11 -63° | 10.05